## Conformers, computed (gas phase, atoms numbered as in the SMILES, hydrogens last, ±0.4 kJ/mol)

### C#CC/C=C/C(=O)CP(C)C

conformer	shape	ΔE (kJ/mol)
1	C2-C3-C4-C5 -1°; C4-C5-C6-O7 -2°; C5-C6-C8-P9 93°; C6-C8-P9-C10 -44°	0.0
2	C2-C3-C4-C5 123°; C4-C5-C6-O7 -179°; C5-C6-C8-P9 96°; C6-C8-P9-C10 -44°	3.5
3	C2-C3-C4-C5 -125°; C4-C5-C6-O7 174°; C5-C6-C8-P9 80°; C6-C8-P9-C10 68°	4.4
4	C2-C3-C4-C5 124°; C4-C5-C6-O7 174°; C5-C6-C8-P9 79°; C6-C8-P9-C10 66°	6.0

### C#CC/C=C\C(=O)CP(C)C

conformer	shape	ΔE (kJ/mol)
1	C2-C3-C4-C5 174°; C4-C5-C6-O7 1°; C5-C6-C8-P9 94°; C6-C8-P9-C10 56°	0.0
2	C2-C3-C4-C5 178°; C4-C5-C6-O7 2°; C5-C6-C8-P9 -95°; C6-C8-P9-C10 43°	0.0
3	C2-C3-C4-C5 167°; C4-C5-C6-O7 10°; C5-C6-C8-P9 -76°; C6-C8-P9-C10 -72°	0.6
4	C2-C3-C4-C5 161°; C4-C5-C6-O7 12°; C5-C6-C8-P9 -79°; C6-C8-P9-C10 -72°	0.7
5	C2-C3-C4-C5 -161°; C4-C5-C6-O7 -9°; C5-C6-C8-P9 -70°; C6-C8-P9-C10 -169°	1.4

### C#CC/C=C\C(=O)Cc1ccc([N+](=O)[O-])cc1

conformer	shape	ΔE (kJ/mol)
1	C2-C3-C4-C5 174°; C4-C5-C6-O7 4°; C5-C6-C8-C9 -70°; C6-C8-C9-C10 114°; C11-C12-N13-O14 179°	0.0
2	C2-C3-C4-C5 175°; C4-C5-C6-O7 2°; C5-C6-C8-C9 71°; C6-C8-C9-C10 63°; C11-C12-N13-O14 -180°	0.1
3	C2-C3-C4-C5 168°; C4-C5-C6-O7 7°; C5-C6-C8-C9 74°; C6-C8-C9-C10 68°; C11-C12-N13-O14 179°	0.3
4	C2-C3-C4-C5 157°; C4-C5-C6-O7 15°; C5-C6-C8-C9 72°; C6-C8-C9-C10 61°; C11-C12-N13-O14 -1°	0.6

### C#CCCC(=O)C=C

conformer	shape	ΔE (kJ/mol)
1	C2-C3-C4-C5 -180°; C3-C4-C5-O6 0°; C4-C5-C7-C8 0°	0.0
2	C2-C3-C4-C5 180°; C3-C4-C5-O6 0°; C4-C5-C7-C8 -180°	1.3
3	C2-C3-C4-C5 72°; C3-C4-C5-O6 16°; C4-C5-C7-C8 0°	4.3
4	C2-C3-C4-C5 69°; C3-C4-C5-O6 66°; C4-C5-C7-C8 10°	6.6

### C#CCCC(=O)/C=C\C

conformer	shape	ΔE (kJ/mol)
1	C2-C3-C4-C5 179°; C3-C4-C5-O6 0°; C4-C5-C7-C8 166°	0.0
2	C2-C3-C4-C5 179°; C3-C4-C5-O6 2°; C4-C5-C7-C8 179°	0.0
3	C2-C3-C4-C5 72°; C3-C4-C5-O6 15°; C4-C5-C7-C8 166°	3.6
4	C2-C3-C4-C5 66°; C3-C4-C5-O6 73°; C4-C5-C7-C8 -160°	6.7
5	C2-C3-C4-C5 -59°; C3-C4-C5-O6 120°; C4-C5-C7-C8 155°	8.1

### C#CCCC(=O)/C=C/C(=C)C

conformer	shape	ΔE (kJ/mol)
1	C2-C3-C4-C5 180°; C3-C4-C5-O6 0°; C4-C5-C7-C8 0°; C7-C8-C9-C10 180°	0.0
2	C2-C3-C4-C5 179°; C3-C4-C5-O6 0°; C4-C5-C7-C8 -180°; C7-C8-C9-C10 180°	0.8
3	C2-C3-C4-C5 72°; C3-C4-C5-O6 15°; C4-C5-C7-C8 -2°; C7-C8-C9-C10 179°	4.6
4	C2-C3-C4-C5 180°; C3-C4-C5-O6 94°; C4-C5-C7-C8 -2°; C7-C8-C9-C10 -179°	6.4
5	C2-C3-C4-C5 -66°; C3-C4-C5-O6 -77°; C4-C5-C7-C8 176°; C7-C8-C9-C10 179°	7.4